# Bonds broken and formed (computed, gas phase, 298.15 K, bond dissociation enthalpies in kJ/mol, ±2 kJ/mol)

Cc1ccc(C=CC=O)cc1 + chloromethane, CCl -> CC=CC=O + Cc1ccc(Cl)cc1; broken C-C in Cc1ccc(C=CC=O)cc1 499, C-Cl in chloromethane, CCl 350; formed C-C in CC=CC=O 434, C-Cl in Cc1ccc(Cl)cc1 407; ΔH 849 - 841 = 8 kJ/mol

O=C1NC(=O)C(CCl)C1Br + hydrogen fluoride, F -> O=C1NC(=O)C(CF)C1Br + hydrogen chloride, Cl; broken C-Cl in O=C1NC(=O)C(CCl)C1Br 355, F-H in hydrogen fluoride, F 570; formed C-F in O=C1NC(=O)C(CF)C1Br 473, Cl-H in hydrogen chloride, Cl 431; ΔH 925 - 904 = 21 kJ/mol

CC(=O)CS(=O)(=O)NCS + hydrogen, [H][H] -> acetaldehyde, CC=O + CS(=O)(=O)NCS; broken C-C in CC(=O)CS(=O)(=O)NCS 352, H-H in hydrogen, [H][H] 435; formed C-H in acetaldehyde, CC=O 373, C-H in CS(=O)(=O)NCS 436; ΔH 787 - 809 = -22 kJ/mol

CP(C)C(CCC(=O)O)C(=O)O + water, O -> O=C(O)CO + CC(C(=O)O)P(C)C; broken C-C in CP(C)C(CCC(=O)O)C(=O)O 355, O-H in water, O 496; formed C-O in O=C(O)CO 379, C-H in CC(C(=O)O)P(C)C 420; ΔH 851 - 799 = 52 kJ/mol

NCC=CF + water, O -> NCC=C(O)F + hydrogen, [H][H]; broken C-H in NCC=CF 471, O-H in water, O 496; formed C-O in NCC=C(O)F 507, H-H in hydrogen, [H][H] 435; ΔH 967 - 942 = 25 kJ/mol

O=C(O)C1COC(c2ccccc2)C1 + water, O -> O=C(O)O + c1ccc(C2CCCO2)cc1; broken C-C in O=C(O)C1COC(c2ccccc2)C1 376, O-H in water, O 496; formed C-O in O=C(O)O 465, C-H in c1ccc(C2CCCO2)cc1 410; ΔH 872 - 875 = -3 kJ/mol